C46 fullerenes with a closed shell (machine-learned potential, ±4 kcal/mol), computed:

cage,pairs of pentagons that share an edge,roundness (shortest over longest axis),energy above the lowest C46 cage with a closed shell (kcal/mol)
C46 no. 86,9,0.82,20.7
C46 no. 110,9,0.86,25.1
C46 no. 90,9,0.85,26.9
C46 no. 102,9,0.78,27.1
C46 no. 111,9,0.79,28.8
C46 no. 69,9,0.75,34.2
C46 no. 112,9,0.81,36.1
C46 no. 40,10,0.76,39.8
C46 no. 93,10,0.86,47.4
C46 no. 54,10,0.74,47.5
C46 no. 75,10,0.74,49.5
C46 no. 63,10,0.77,49.6
C46 no. 68,10,0.77,49.9
C46 no. 59,10,0.72,52.0
C46 no. 62,10,0.71,65.0
C46 no. 23,11,0.68,71.9
C46 no. 12,12,0.65,81.5
C46 no. 14,12,0.67,81.6
C46 no. 3,14,0.61,122.7
C46 no. 15,13,0.62,135.3

Over 95 cages, each further pair of touching pentagons costs about 21 kcal/mol.

C52 fullerenes with a closed shell (±17 kJ/mol):

{"cage": "C52 no. 329", "pairs of pentagons that share an edge": "7", "roundness (shortest over longest axis)": "0.78", "energy above the lowest C52 cage with a closed shell (kJ/mol)": "198"}
{"cage": "C52 no. 295", "pairs of pentagons that share an edge": "8", "roundness (shortest over longest axis)": "0.85", "energy above the lowest C52 cage with a closed shell (kJ/mol)": "226"}
{"cage": "C52 no. 267", "pairs of pentagons that share an edge": "8", "roundness (shortest over longest axis)": "0.74", "energy above the lowest C52 cage with a closed shell (kJ/mol)": "286"}
{"cage": "C52 no. 164", "pairs of pentagons that share an edge": "8", "roundness (shortest over longest axis)": "0.71", "energy above the lowest C52 cage with a closed shell (kJ/mol)": "308"}
{"cage": "C52 no. 89", "pairs of pentagons that share an edge": "9", "roundness (shortest over longest axis)": "0.72", "energy above the lowest C52 cage with a closed shell (kJ/mol)": "321"}
{"cage": "C52 no. 137", "pairs of pentagons that share an edge": "9", "roundness (shortest over longest axis)": "0.68", "energy above the lowest C52 cage with a closed shell (kJ/mol)": "346"}
{"cage": "C52 no. 169", "pairs of pentagons that share an edge": "9", "roundness (shortest over longest axis)": "0.71", "energy above the lowest C52 cage with a closed shell (kJ/mol)": "351"}
{"cage": "C52 no. 220", "pairs of pentagons that share an edge": "9", "roundness (shortest over longest axis)": "0.74", "energy above the lowest C52 cage with a closed shell (kJ/mol)": "367"}
{"cage": "C52 no. 354", "pairs of pentagons that share an edge": "10", "roundness (shortest over longest axis)": "0.72", "energy above the lowest C52 cage with a closed shell (kJ/mol)": "465"}
{"cage": "C52 no. 147", "pairs of pentagons that share an edge": "11", "roundness (shortest over longest axis)": "0.64", "energy above the lowest C52 cage with a closed shell (kJ/mol)": "563"}
{"cage": "C52 no. 190", "pairs of pentagons that share an edge": "12", "roundness (shortest over longest axis)": "0.64", "energy above the lowest C52 cage with a closed shell (kJ/mol)": "666"}
{"cage": "C52 no. 83", "pairs of pentagons that share an edge": "12", "roundness (shortest over longest axis)": "0.60", "energy above the lowest C52 cage with a closed shell (kJ/mol)": "845"}

Over 343 cages, each further pair of touching pentagons costs about 91 kJ/mol.

C58 fullerenes with a closed shell (±0.17 eV):

{"cage": "C58 no. 392", "pairs of pentagons that share an edge": "10", "roundness (shortest over longest axis)": "0.67", "energy above the lowest C58 cage with a closed shell (eV)": "5.50"}
{"cage": "C58 no. 966", "pairs of pentagons that share an edge": "7", "roundness (shortest over longest axis)": "0.70", "energy above the lowest C58 cage with a closed shell (eV)": "2.96"}
{"cage": "C58 no. 110", "pairs of pentagons that share an edge": "9", "roundness (shortest over longest axis)": "0.64", "energy above the lowest C58 cage with a closed shell (eV)": "5.49"}
{"cage": "C58 no. 483", "pairs of pentagons that share an edge": "7", "roundness (shortest over longest axis)": "0.72", "energy above the lowest C58 cage with a closed shell (eV)": "2.94"}
{"cage": "C58 no. 397", "pairs of pentagons that share an edge": "9", "roundness (shortest over longest axis)": "0.67", "energy above the lowest C58 cage with a closed shell (eV)": "5.38"}
{"cage": "C58 no. 555", "pairs of pentagons that share an edge": "7", "roundness (shortest over longest axis)": "0.72", "energy above the lowest C58 cage with a closed shell (eV)": "3.08"}
{"cage": "C58 no. 566", "pairs of pentagons that share an edge": "8", "roundness (shortest over longest axis)": "0.76", "energy above the lowest C58 cage with a closed shell (eV)": "3.47"}
{"cage": "C58 no. 1045", "pairs of pentagons that share an edge": "8", "roundness (shortest over longest axis)": "0.79", "energy above the lowest C58 cage with a closed shell (eV)": "3.34"}

Isomers of C58 with a closed shell (from a machine-learned potential, ±0.17 eV):

| cage | pairs of pentagons that share an edge | roundness (shortest over longest axis) | energy above the lowest C58 cage with a closed shell (eV) |
| --- | --- | --- | --- |
| C58 no. 826 | 7 | 0.76 | 2.87 |
| C58 no. 1039 | 7 | 0.77 | 3.14 |
| C58 no. 579 | 8 | 0.78 | 3.33 |
| C58 no. 889 | 7 | 0.73 | 3.33 |
| C58 no. 904 | 7 | 0.72 | 3.36 |
| C58 no. 557 | 8 | 0.70 | 3.96 |
| C58 no. 423 | 10 | 0.68 | 5.58 |
| C58 no. 68 | 11 | 0.57 | 6.57 |
| C58 no. 87 | 10 | 0.63 | 6.79 |
| C58 no. 126 | 11 | 0.61 | 7.11 |
| C58 no. 6 | 12 | 0.55 | 7.90 |
| C58 no. 208 | 12 | 0.55 | 7.92 |

{"cage": "C58 no. 222", "pairs of pentagons that share an edge": "9", "roundness (shortest over longest axis)": "0.62", "energy above the lowest C58 cage with a closed shell (eV)": "4.70"}
{"cage": "C58 no. 1119", "pairs of pentagons that share an edge": "7", "roundness (shortest over longest axis)": "0.87", "energy above the lowest C58 cage with a closed shell (eV)": "2.39"}
{"cage": "C58 no. 1047", "pairs of pentagons that share an edge": "8", "roundness (shortest over longest axis)": "0.73", "energy above the lowest C58 cage with a closed shell (eV)": "4.00"}
{"cage": "C58 no. 505", "pairs of pentagons that share an edge": "11", "roundness (shortest over longest axis)": "0.65", "energy above the lowest C58 cage with a closed shell (eV)": "6.76"}
{"cage": "C58 no. 1010", "pairs of pentagons that share an edge": "7", "roundness (shortest over longest axis)": "0.71", "energy above the lowest C58 cage with a closed shell (eV)": "3.87"}
{"cage": "C58 no. 1082", "pairs of pentagons that share an edge": "7", "roundness (shortest over longest axis)": "0.81", "energy above the lowest C58 cage with a closed shell (eV)": "3.25"}
{"cage": "C58 no. 162", "pairs of pentagons that share an edge": "10", "roundness (shortest over longest axis)": "0.64", "energy above the lowest C58 cage with a closed shell (eV)": "5.91"}
{"cage": "C58 no. 831", "pairs of pentagons that share an edge": "8", "roundness (shortest over longest axis)": "0.75", "energy above the lowest C58 cage with a closed shell (eV)": "3.58"}
{"cage": "C58 no. 1085", "pairs of pentagons that share an edge": "6", "roundness (shortest over longest axis)": "0.74", "energy above the lowest C58 cage with a closed shell (eV)": "1.91"}
{"cage": "C58 no. 574", "pairs of pentagons that share an edge": "6", "roundness (shortest over longest axis)": "0.75", "energy above the lowest C58 cage with a closed shell (eV)": "2.20"}
{"cage": "C58 no. 1183", "pairs of pentagons that share an edge": "6", "roundness (shortest over longest axis)": "0.86", "energy above the lowest C58 cage with a closed shell (eV)": "1.71"}
{"cage": "C58 no. 366", "pairs of pentagons that share an edge": "10", "roundness (shortest over longest axis)": "0.69", "energy above the lowest C58 cage with a closed shell (eV)": "5.32"}
{"cage": "C58 no. 304", "pairs of pentagons that share an edge": "10", "roundness (shortest over longest axis)": "0.63", "energy above the lowest C58 cage with a closed shell (eV)": "5.99"}
{"cage": "C58 no. 1001", "pairs of pentagons that share an edge": "8", "roundness (shortest over longest axis)": "0.72", "energy above the lowest C58 cage with a closed shell (eV)": "4.55"}
{"cage": "C58 no. 961", "pairs of pentagons that share an edge": "8", "roundness (shortest over longest axis)": "0.65", "energy above the lowest C58 cage with a closed shell (eV)": "4.24"}
{"cage": "C58 no. 1043", "pairs of pentagons that share an edge": "7", "roundness (shortest over longest axis)": "0.75", "energy above the lowest C58 cage with a closed shell (eV)": "3.06"}
{"cage": "C58 no. 511", "pairs of pentagons that share an edge": "8", "roundness (shortest over longest axis)": "0.69", "energy above the lowest C58 cage with a closed shell (eV)": "3.89"}
{"cage": "C58 no. 148", "pairs of pentagons that share an edge": "11", "roundness (shortest over longest axis)": "0.65", "energy above the lowest C58 cage with a closed shell (eV)": "6.97"}
{"cage": "C58 no. 770", "pairs of pentagons that share an edge": "6", "roundness (shortest over longest axis)": "0.70", "energy above the lowest C58 cage with a closed shell (eV)": "2.06"}
{"cage": "C58 no. 369", "pairs of pentagons that share an edge": "10", "roundness (shortest over longest axis)": "0.66", "energy above the lowest C58 cage with a closed shell (eV)": "5.42"}

Isomers of C60 with a closed shell (machine-learned potential, ±4 kcal/mol):

cage          pairs of pentagons that share an edge  roundness (shortest over longest axis)  energy above the lowest C60 cage with a closed shell (kcal/mol)
C60 no. 815   8                                      0.74                                    169.4
C60 no. 1069  8                                      0.76                                    179.3
C60 no. 499   9                                      0.64                                    202.0
C60 no. 1576  6                                      0.71                                    148.8
C60 no. 203   9                                      0.69                                    196.5
C60 no. 50    11                                     0.55                                    252.2
C60 no. 1206  8                                      0.67                                    192.5
C60 no. 569   11                                     0.62                                    277.4